Conformers (computed, isolated molecules, atoms numbered as in the SMILES, hydrogens last, ±0.004 eV):

**OCCc1ccnc2[nH]ccc12**

conformer,shape,relative energy (eV)
1,H13-O1-C2-C3 58°; O1-C2-C3-C4 -65°; C2-C3-C4-C5 -91°,0.000
2,H13-O1-C2-C3 -178°; O1-C2-C3-C4 -177°; C2-C3-C4-C5 -97°,0.052
3,H13-O1-C2-C3 65°; O1-C2-C3-C4 176°; C2-C3-C4-C5 100°,0.055
4,H13-O1-C2-C3 -66°; O1-C2-C3-C4 -179°; C2-C3-C4-C5 94°,0.062
5,H13-O1-C2-C3 -169°; O1-C2-C3-C4 71°; C2-C3-C4-C5 97°,0.082

**Cc1nocc1[C@@](CO)(NC(=O)[C@@H]1CSC[C@@H](/C=N/O)C1)C(N)=O**

conformer,shape,relative energy (eV)
1,C5-C6-C7-C8 98°; C6-C7-C8-O9 172°; C7-C8-O9-H31 70°; C6-C7-N10-C11 52°; C7-N10-C11-O12 -3°; C11 on C13 equatorial; C18 on C17 axial; hydrogen bond O9-H···O24 2.08 Å; hydrogen bond N23-H···O12 1.95 Å,0.000
2,C5-C6-C7-C8 -99°; C6-C7-C8-O9 174°; C7-C8-O9-H31 69°; C6-C7-N10-C11 54°; C7-N10-C11-O12 -1°; C11 on C13 equatorial; C18 on C17 axial; hydrogen bond O9-H···O24 2.07 Å; hydrogen bond N23-H···O12 1.91 Å,0.002
3,C5-C6-C7-C8 -17°; C6-C7-C8-O9 69°; C7-C8-O9-H31 91°; C6-C7-N10-C11 -162°; C7-N10-C11-O12 -6°; C11 on C13 equatorial; C18 on C17 axial; hydrogen bond N23-H···O12 1.96 Å,0.257

**Cc1nocc1[C@@](CO)(NC(=O)[C@@H]1CSC[C@H](/C=N/O)C1)C(N)=O**

conformer,shape,relative energy (eV)
1,C5-C6-C7-C8 -3°; C6-C7-C8-O9 43°; C7-C8-O9-H31 48°; C6-C7-N10-C11 -69°; C7-N10-C11-O12 -1°; hydrogen bond O9-H···O12 1.75 Å; hydrogen bond N10-H···N19 2.01 Å; hydrogen bond O20-H···O24 1.89 Å,0.000
2,C5-C6-C7-C8 -36°; C6-C7-C8-O9 -52°; C7-C8-O9-H31 -52°; C6-C7-N10-C11 50°; C7-N10-C11-O12 22°; C11 on C13 equatorial; C18 on C17 equatorial; hydrogen bond O9-H···O24 1.91 Å; hydrogen bond N23-H···O12 1.92 Å,0.227
3,C5-C6-C7-C8 96°; C6-C7-C8-O9 173°; C7-C8-O9-H31 70°; C6-C7-N10-C11 53°; C7-N10-C11-O12 -7°; hydrogen bond O9-H···O24 2.09 Å; hydrogen bond N10-H···O9 2.20 Å; hydrogen bond N23-H···O12 1.96 Å,0.232
4,C5-C6-C7-C8 -98°; C6-C7-C8-O9 -62°; C7-C8-O9-H31 -67°; C6-C7-N10-C11 55°; C7-N10-C11-O12 1°; hydrogen bond O9-H···O24 2.00 Å; hydrogen bond N23-H···O12 1.88 Å,0.293
5,C5-C6-C7-C8 104°; C6-C7-C8-O9 -164°; C7-C8-O9-H31 -60°; C6-C7-N10-C11 -165°; C7-N10-C11-O12 2°; hydrogen bond O9-H···O12 1.82 Å; hydrogen bond N23-H···O12 2.07 Å,0.362

**N#Cc1ccc(CSSCC(F)(F)F)cc1**

conformer,shape,relative energy (eV)
1,C5-C6-C7-S8 -74°; C6-C7-S8-S9 -61°; C7-S8-S9-C10 91°; S8-S9-C10-C11 85°; S9-C10-C11-F12 61°,0.000
2,C5-C6-C7-S8 78°; C6-C7-S8-S9 54°; C7-S8-S9-C10 93°; S8-S9-C10-C11 -93°; S9-C10-C11-F12 -57°,0.000
3,C5-C6-C7-S8 77°; C6-C7-S8-S9 63°; C7-S8-S9-C10 -91°; S8-S9-C10-C11 168°; S9-C10-C11-F12 57°,0.037
4,C5-C6-C7-S8 -90°; C6-C7-S8-S9 -175°; C7-S8-S9-C10 97°; S8-S9-C10-C11 -86°; S9-C10-C11-F12 -56°,0.046
5,C5-C6-C7-S8 -87°; C6-C7-S8-S9 177°; C7-S8-S9-C10 -96°; S8-S9-C10-C11 89°; S9-C10-C11-F12 176°,0.047

**Cc1ccc(S(=O)(=O)[C@@H]2C[C@@H](S(N)(=O)=O)C[C@@H]2C(F)F)cc1**

conformer,shape,relative energy (eV)
1,C4-C5-S6-O7 -20°; C5-S6-C9-C10 -68°; C10-C11-S12-N13 -65°; C11-S12-N13-H32 124°; C16-C17-C18-F19 69°,0.000
2,C4-C5-S6-O7 -37°; C5-S6-C9-C10 -178°; C10-C11-S12-N13 -64°; C11-S12-N13-H32 120°; C16-C17-C18-F19 -47°,0.040
3,C4-C5-S6-O7 133°; C5-S6-C9-C10 -168°; C10-C11-S12-N13 -177°; C11-S12-N13-H32 113°; C16-C17-C18-F19 178°,0.056
4,C4-C5-S6-O7 134°; C5-S6-C9-C10 -169°; C10-C11-S12-N13 -60°; C11-S12-N13-H32 124°; C16-C17-C18-F19 179°,0.058
5,C4-C5-S6-O7 11°; C5-S6-C9-C10 -179°; C10-C11-S12-N13 56°; C11-S12-N13-H32 -114°; C16-C17-C18-F19 -47°,0.081

**Cc1ccc(S(=O)(=O)[C@@H]2C[C@@H](S(N)(=O)=O)C[C@H]2C(F)F)cc1**

conformer,shape,relative energy (eV)
1,C4-C5-S6-O7 168°; C5-S6-C9-C10 -67°; C10-C11-S12-N13 -64°; C11-S12-N13-H32 -112°; C16-C17-C18-F19 -56°,0.000
2,C4-C5-S6-O7 35°; C5-S6-C9-C10 -69°; C10-C11-S12-N13 -179°; C11-S12-N13-H32 -121°; C16-C17-C18-F19 176°,0.005
3,C4-C5-S6-O7 148°; C5-S6-C9-C10 177°; C10-C11-S12-N13 -63°; C11-S12-N13-H32 -112°; C16-C17-C18-F19 -58°,0.007
4,C4-C5-S6-O7 -151°; C5-S6-C9-C10 -66°; C10-C11-S12-N13 57°; C11-S12-N13-H32 109°; C16-C17-C18-F19 -56°,0.008
5,C4-C5-S6-O7 34°; C5-S6-C9-C10 -63°; C10-C11-S12-N13 179°; C11-S12-N13-H32 -116°; C16-C17-C18-F19 58°,0.015